**Tautomers (calculated, gas phase, 298.15 K, from a machine-learned potential, ±2 kJ/mol)**

{"tautomer_a": "C=C(O)c1ccc(N(C)C)nc1", "tautomer_b": "CC(=O)c1ccc(N(C)C)nc1", "delta_h_a_to_b_kj_per_mol": -58, "delta_g_a_to_b_kj_per_mol": -60}
{"tautomer_a": "CC(C)=C1NC=CC=C1S(C)=O", "tautomer_b": "CC(C)c1ncccc1S(C)=O", "delta_h_a_to_b_kj_per_mol": -100, "delta_g_a_to_b_kj_per_mol": -99}
{"tautomer_a": "C=C1NC(F)=CO1", "tautomer_b": "Cc1nc(F)co1", "delta_h_a_to_b_kj_per_mol": -122, "delta_g_a_to_b_kj_per_mol": -124}